Heats of reaction, computed (gas phase, 298.15 K, machine-learned potential, ±0.03 eV)

reaction	type	ΔH (eV)
C#CC1COC(CC)C1 + ClCl -> C#CC1(Cl)COC(CC)C1 + Cl	chlorination of a saturated carbon	-1.215
C#CC1COC(CC)C1 + ClCl -> C#CC1CC(CC)OC1Cl + Cl	chlorination of a saturated carbon	-1.503
C#CC1COC(CC)C1 + C -> C#CC1COC(C)C1 + CC	exchange of groups with methane	0.120
C#CC1COC(CC)C1 + C -> C#C + CCC1CC(C)CO1	exchange of groups with methane	0.285
C#CC1COC(CC)C1 + [H][H] -> C=CC1COC(CC)C1	hydrogenation of the C#C bond to C=C	-1.760
C#CC1COC(CN)C1 + C -> C#C + CC1COC(CN)C1	exchange of groups with methane	0.294
C#CC1COC(CN)C1 + C -> C#CC1COC(C)C1 + CN	exchange of groups with methane	0.256
C#CC1COC(CN)C1 + [H][H] -> C=CC1COC(CN)C1	hydrogenation of the C#C bond to C=C	-1.745
C#CC1COC(CN)C1 + ClCl -> C#CC1COC(Cl)(CN)C1 + Cl	chlorination of a saturated carbon	-1.550
C#CC1COC(CN)C1 + ClCl -> C#CC1COC(CN)C1Cl + Cl	chlorination of a saturated carbon	-1.262